## Bond lengths and angles, calculated (gas phase, atoms numbered as in the SMILES, hydrogens last)

### O=C(Cc1ccc(F)cc1)OP(=O)(O)O

bond	length (Å)
O1=C2	1.206
C2-C3	1.502
C3-C4	1.511
C4:C5	1.393
C5:C6	1.390
C6:C7	1.383
C7-F8	1.341
C7:C9	1.383
C9:C10	1.390
C2-O11	1.357
O11-P12	1.632
P12=O13	1.444
P12-O14	1.555
P12-O15	1.579
C10:C4	1.394

angle	value (degrees)
O1-C2-C3	125.3
O1-C2-O11	123.3
C3-C2-O11	111.4
C2-C3-C4	109.4
C3-C4-C5	120.0
C3-C4-C10	120.7
C5-C4-C10	119.2
C4-C5-C6	120.8
C5-C6-C7	118.4
C6-C7-F8	118.8
C6-C7-C9	122.3
F8-C7-C9	118.8
C7-C9-C10	118.5
C9-C10-C4	120.8

### C=C(C)Cc1cccc(C(C)=O)c1

bond	length (Å)
C1=C2	1.334
C2-C3	1.499
C2-C4	1.508
C4-C5	1.510
C5:C6	1.398
C6:C7	1.387
C7:C8	1.392
C8:C9	1.393
C9-C10	1.495
C10-C11	1.508
C10=O12	1.215
C9:C13	1.398
C13:C5	1.388

angle	value (degrees)
C1-C2-C3	122.5
C1-C2-C4	121.4
C3-C2-C4	116.1
C2-C4-C5	112.0
C4-C5-C6	119.9
C4-C5-C13	121.4
C6-C5-C13	118.7
C5-C6-C7	120.8
C6-C7-C8	120.1
C7-C8-C9	119.8
C8-C9-C10	122.2
C8-C9-C13	119.5
C10-C9-C13	118.3
C9-C10-C11	118.5

### O=C(O)C(CC(F)F)C(=O)O

bond	length (Å)
O1=C2	1.200
C2-O3	1.344
C2-C4	1.515
C4-C5	1.528
C5-C6	1.507
C6-F7	1.357
C6-F8	1.364
C4-C9	1.513
C9=O10	1.201
C9-O11	1.340

angle	value (degrees)
O1-C2-O3	123.7
O1-C2-C4	125.2
O3-C2-C4	111.0
C2-C4-C5	109.1
C2-C4-C9	108.8
C5-C4-C9	112.1
C4-C5-C6	112.5
C5-C6-F7	109.0
C5-C6-F8	109.7
F7-C6-F8	107.1
C4-C9-O10	125.1
C4-C9-O11	111.1
O10-C9-O11	123.8